## Computed enthalpies of isomers (isolated molecules, 298.15 K, ±0.3 kcal/mol)

### C17H26ClNOS2

isomer                                                                         relative enthalpy (kcal/mol)
C[C@@H]([C@@H]1C[C@@H]2[C@H]1SCC[C@H]2Cl)[C@@]12NCC[C@H]1O[C@H]1SCC[C@H]12     21.8
C[C@@H]([C@@H]1C[C@@H]2[C@H]1SCC[C@@H]2Cl)[C@@]12NCC[C@@H]1O[C@H]1SCC[C@@H]12  12.1
C[C@@H]([C@@H]1C[C@@H]2[C@H]1SCC[C@@H]2Cl)[C@]12NCC[C@H]1O[C@@H]1SCC[C@H]12    11.2
C[C@@H]([C@@H]1C[C@H]2[C@H]1SCC[C@@H]2Cl)[C@@]12NCC[C@@H]1O[C@H]1SCC[C@H]12    0.0

### C5H11NO3S

isomer                         relative enthalpy (kcal/mol)
COC[N@@]1C[C@@H]1S(C)(=O)=O    70.7
CO[C@@H]1OC[C@@](C)(NO)S1      70.5
CN(C)[C@@H]1O[C@H]1S(C)(=O)=O  66.6
COC/N=C/CS(C)(=O)=O            52.3
C=CCS(=O)(=O)NCOC              50.8
NS(=O)(=O)[C@@H]1C[C@H]1CCO    41.4
CO/C(C)=N/CS(C)(=O)=O          37.8
COC(S)(CC(N)=O)OC              25.6
CS[C@@H](N)C(=O)OCCO           24.1
CSCNC(=O)OCCO                  14.0
CC(=O)NC[C@@H](O)[C@@H](O)S    7.9
CSCC(O)(O)NC(C)=O              0.0

### C9H17N7

isomer                            relative enthalpy (kcal/mol)
NNC[C@@H](NN)[C@@H]1CCc2cnnnc2C1  0.6
NNC[C@@H](NN)[C@H]1CCc2cnnnc2C1   0.0